**Computed reaction enthalpies from bond strengths (gas phase, 298.15 K, bond dissociation enthalpies in kcal/mol, from a machine-learned potential, ±0.6 kcal/mol)**

N#Cc1ccnc(-c2ccccc2)c1 + S (hydrogen sulfide) → Sc1ccnc(-c2ccccc2)c1 + C#N (hydrogen cyanide): ΔH 7.9 kcal/mol
  broken: C-C in N#Cc1ccnc(-c2ccccc2)c1 131.1, S-H in S (hydrogen sulfide) 90.9
  formed: C-S in Sc1ccnc(-c2ccccc2)c1 87.8, C-H in C#N (hydrogen cyanide) 126.3

CC(C)c1cccc(OCCl)c1 + S (hydrogen sulfide) → CC(C)c1cccc(S)c1 + OCCl: ΔH -1.7 kcal/mol
  broken: C-O in CC(C)c1cccc(OCCl)c1 100.2, S-H in S (hydrogen sulfide) 90.9
  formed: C-S in CC(C)c1cccc(S)c1 87.6, O-H in OCCl 105.2